Bonds broken and formed (computed, isolated molecules, 298.15 K, bond dissociation enthalpies in kcal/mol, ±0.5 kcal/mol):

CNC(=O)CS(C)(=O)=O + water, O -> CS(=O)(=O)O + N-methylacetamide, CNC(C)=O; broken S-C in CNC(=O)CS(C)(=O)=O 69.5, O-H in water, O 118.6; formed S-O in CS(=O)(=O)O 90.4, C-H in N-methylacetamide, CNC(C)=O 98.5; ΔH 188.1 - 188.9 = -0.8 kcal/mol